Heats of reaction (calculated, isolated molecules, 298.15 K, ±4 kJ/mol):

| reaction | type | ΔH (kJ/mol) |
| --- | --- | --- |
| CSCN(C)c1c(C(F)(F)F)ccc(C=NO)c1[N+](=O)[O-] + water (O) = CSCN(C)c1cc(C=NO)ccc1C(F)(F)F + nitric acid (O[N+](=O)[O-]) | reverse of the nitration of the aromatic ring with nitric acid | 86 |
| CN(CS(C)=O)c1cc(C=NO)ccc1C(F)(F)F + water (O) = CSCN(C)c1cc(C=NO)ccc1C(F)(F)F + hydrogen peroxide (OO) | reverse of the oxidation of the sulfur atom with hydrogen peroxide | 210 |
| CSCN(C)c1cc(CNO)ccc1C(F)(F)F = CSCN(C)c1cc(C=NO)ccc1C(F)(F)F + hydrogen ([H][H]) | reverse of the hydrogenation of the C=N bond | 48 |
| CSCN(C)c1cc(C=NO)cc(Cl)c1C(F)(F)F + hydrogen chloride (Cl) = CSCN(C)c1cc(C=NO)ccc1C(F)(F)F + chlorine (ClCl) | reverse of the chlorination of the aromatic ring | 97 |
| CSCN(C)c1c(C(F)(F)F)ccc(C=NO)c1Cl + hydrogen chloride (Cl) = CSCN(C)c1cc(C=NO)ccc1C(F)(F)F + chlorine (ClCl) | reverse of the chlorination of the aromatic ring | 102 |
| CSCN(C)c1cc(C=NO)ccc1C + fluoroform (FC(F)F) = CSCN(C)c1cc(C=NO)ccc1C(F)(F)F + methane (C) | reverse of the exchange of groups with methane | -14 |
| CSCN(CCl)c1cc(C=NO)ccc1C(F)(F)F + hydrogen chloride (Cl) = CSCN(C)c1cc(C=NO)ccc1C(F)(F)F + chlorine (ClCl) | reverse of the chlorination of a saturated carbon | 139 |
| CSC(Cl)N(C)c1cc(C=NO)ccc1C(F)(F)F + hydrogen chloride (Cl) = CSCN(C)c1cc(C=NO)ccc1C(F)(F)F + chlorine (ClCl) | reverse of the chlorination of a saturated carbon | 132 |
| CC(=N)N(C)C + CC(F)F = CN(C)C(=N)CC(F)F + methane (C) | reverse of the exchange of groups with methane | 3 |
| CN(C)C(N)CC(F)F = CN(C)C(=N)CC(F)F + hydrogen ([H][H]) | reverse of the hydrogenation of the C=N bond | 63 |
| CCC(F)F + CN(C)C=N = CN(C)C(=N)CC(F)F + methane (C) | reverse of the exchange of groups with methane | -9 |
| CN(C)C(=N)C(Cl)C(F)F + hydrogen chloride (Cl) = CN(C)C(=N)CC(F)F + chlorine (ClCl) | reverse of the chlorination of a saturated carbon | 104 |
| CN(CCl)C(=N)CC(F)F + hydrogen chloride (Cl) = CN(C)C(=N)CC(F)F + chlorine (ClCl) | reverse of the chlorination of a saturated carbon | 137 |